## Acidities, computed (isolated molecules, 298.15 K, ±0.6 kcal/mol)

### C[Si](C)(C)C(=O)CCC(=O)C1CCC1

ion formed	atom	deprotonation enthalpy (kcal/mol)
C[Si](C)(C)C(=O)[CH-]CC(=O)C1CCC1	C	348.9
C[Si](C)(C)C(=O)C[CH-]C(=O)C1CCC1	C	351.7

### C[Si](C)(C)C(=O)CCC(=O)OC(F)(F)F

ion formed	atom	deprotonation enthalpy (kcal/mol)
C[Si](C)(C)C(=O)C[CH-]C(=O)OC(F)(F)F	C	344.1
C[Si](C)(C)C(=O)[CH-]CC(=O)OC(F)(F)F	C	348.1

### C[Si](C)(C)C(=O)CCC=O

ion formed	atom	deprotonation enthalpy (kcal/mol)
C[Si](C)(C)C(=O)[CH-]CC=O	C	349.5

### Cc1ccc(C(=O)CCC(=O)CC(=O)O)cc1

ion formed	atom	deprotonation enthalpy (kcal/mol)
Cc1ccc(C(=O)CCC(=O)[CH-]C(=O)O)cc1	C	327.4
Cc1ccc(C(=O)CCC(=O)CC(=O)[O-])cc1	O	334.1
Cc1ccc(C(=O)[CH-]CC(=O)CC(=O)O)cc1	C	345.6

### N#CC(=O)CCC(=O)C(=O)O

ion formed	atom	deprotonation enthalpy (kcal/mol)
N#CC(=O)CCC(=O)C(=O)[O-]	O	325.9
N#CC(=O)C[CH-]C(=O)C(=O)O	C	326.0
N#CC(=O)[CH-]CC(=O)C(=O)O	C	327.3

### N#CC(=O)CCC(=O)OC(F)(F)F

ion formed	atom	deprotonation enthalpy (kcal/mol)
N#CC(=O)[CH-]CC(=O)OC(F)(F)F	C	331.9
N#CC(=O)C[CH-]C(=O)OC(F)(F)F	C	337.6